## Computed isomers (isolated molecules, 298.15 K)

### C8H13NO2S (±0.9 kJ/mol)

| isomer | relative enthalpy (kJ/mol) |
| --- | --- |
| C[S@@](=O)C[C@H](CN)c1ccco1 | 0.0 |
| C[S@@](=O)C[C@@H](CN)c1ccco1 | 2.4 |

### C5H8O3S (±1.7 kJ/mol)

| isomer | relative enthalpy (kJ/mol) |
| --- | --- |
| COC(=O)CC(=O)SC | 0.0 |
| CSCC(=O)OCC=O | 54.8 |

### C13H14 (±1 kJ/mol)

| isomer | relative enthalpy (kJ/mol) |
| --- | --- |
| CC#C[C@@H]1CC[C@H]1c1ccccc1 | 0.0 |
| CC#C[C@@H]1CC[C@@H]1c1ccccc1 | 6.2 |

### C9H15FO2 (±0.9 kJ/mol)

| isomer | relative enthalpy (kJ/mol) |
| --- | --- |
| C=C[C@@H](COC)OC/C=C/CF | 0.0 |
| C=C[C@@H](COC)OC/C=C\CF | 5.2 |

### C9H8N4S2 (±3 kJ/mol)

| isomer | relative enthalpy (kJ/mol) |
| --- | --- |
| c1cc(SC2CSC2)c2cnnnc2n1 | 0.0 |
| CN(C)c1ncc(C#Cc2csnn2)s1 | 7.7 |

### C3H5BFNO3 (±0.8 kJ/mol)

| isomer | relative enthalpy (kJ/mol) |
| --- | --- |
| O=C(CF)/N=C/B(O)O | 0.0 |
| O=C(CF)/N=C\B(O)O | 3.5 |

### C6H9FOS (±0.8 kJ/mol)

| isomer | relative enthalpy (kJ/mol) |
| --- | --- |
| CC#C[C@@H](F)C[S@](C)=O | 0.0 |
| CC#C[C@@H](F)C[S@@](C)=O | 0.3 |

### C15H20F3N3O2 (±1.4 kJ/mol)

| isomer | relative enthalpy (kJ/mol) |
| --- | --- |
| CC(=O)N/C=C/c1cnc(OC2(C(F)(F)F)CCCCCC2)[nH]1 | 0.0 |
| CC(=O)N/C=C\c1cnc(OC2(C(F)(F)F)CCCCCC2)[nH]1 | 11.2 |